Reaction thermochemistry, calculated (isolated molecules, 298.15 K, from a machine-learned potential, ±3 kJ/mol)

{"reaction": "CC(C)(F)CC#N + methane (C) → acetonitrile (CC#N) + CC(C)(C)F", "type": "exchange of groups with methane", "reaction_enthalpy_kj_per_mol": 3.8}
{"reaction": "CC(C)(F)CC#N + water (O) → CC(C)(F)CC(N)=O", "type": "addition of water to the C≡N bond", "reaction_enthalpy_kj_per_mol": -75.2}
{"reaction": "CC(C)(F)CC#N + chlorine (ClCl) → CC(F)(CCl)CC#N + hydrogen chloride (Cl)", "type": "chlorination of a saturated carbon", "reaction_enthalpy_kj_per_mol": -107.9}
{"reaction": "CC(C)(F)CC#N + chlorine (ClCl) → CC(C)(F)C(Cl)C#N + hydrogen chloride (Cl)", "type": "chlorination of a saturated carbon", "reaction_enthalpy_kj_per_mol": -91.7}
{"reaction": "COC(=O)CC(=O)C=CCOC(C)=O + water (O) → COC(=O)CC(=O)C(O)CCOC(C)=O", "type": "addition of water to the C=C bond", "reaction_enthalpy_kj_per_mol": -49.6}
{"reaction": "COC(=O)CC(=O)C=CCOC(C)=O + methanol (CO) → COC(=O)CC(O)(C=CCOC(C)=O)OC", "type": "addition of methanol to the carbonyl group", "reaction_enthalpy_kj_per_mol": -44.1}
{"reaction": "COC(=O)CC(=O)C=CCOC(C)=O + chlorine (ClCl) → COC(=O)CC(=O)C=CCOC(=O)CCl + hydrogen chloride (Cl)", "type": "chlorination of a saturated carbon", "reaction_enthalpy_kj_per_mol": -87.9}
{"reaction": "COC(=O)CC(=O)C=CCOC(C)=O + hydrogen bromide (Br) → COC(=O)CC(=O)C(Br)CCOC(C)=O", "type": "addition of hydrogen bromide to the C=C bond", "reaction_enthalpy_kj_per_mol": -61.9}
{"reaction": "COC(=O)CC(=O)C=CCOC(C)=O + water (O) → COC(=O)CC(O)(O)C=CCOC(C)=O", "type": "hydration of the carbonyl group", "reaction_enthalpy_kj_per_mol": -25.3}
{"reaction": "COC(=O)CC(=O)C=CCOC(C)=O + water (O) → COC(=O)CC(=O)CC(O)COC(C)=O", "type": "addition of water to the C=C bond", "reaction_enthalpy_kj_per_mol": -52.0}
{"reaction": "COC(=O)CC(=O)C=CCOC(C)=O + 1,3-butadiene (C=CC=C) → COC(=O)CC(=O)C1CC=CCC1COC(C)=O", "type": "Diels-Alder reaction with 1,3-butadiene", "reaction_enthalpy_kj_per_mol": -165.4}
{"reaction": "COC(=O)CC(=O)C=CCOC(C)=O + hydrogen chloride (Cl) → COC(=O)CC(=O)CC(Cl)COC(C)=O", "type": "addition of hydrogen chloride to the C=C bond", "reaction_enthalpy_kj_per_mol": -57.9}
{"reaction": "CC(CS)CC(C)(C)C + methane (C) → ethane (CC) + CC(C)CC(C)CS", "type": "exchange of groups with methane", "reaction_enthalpy_kj_per_mol": 13.4}
{"reaction": "CC(CS)CC(C)(C)C + chlorine (ClCl) → CC(C)(C)CC(C)(Cl)CS + hydrogen chloride (Cl)", "type": "chlorination of a saturated carbon", "reaction_enthalpy_kj_per_mol": -126.0}
{"reaction": "CC(CS)CC(C)(C)C + chlorine (ClCl) → CC(C)(C)CC(CS)CCl + hydrogen chloride (Cl)", "type": "chlorination of a saturated carbon", "reaction_enthalpy_kj_per_mol": -122.8}
{"reaction": "CSc1cc(O)on1 + chlorine (ClCl) → Oc1cc(SCCl)no1 + hydrogen chloride (Cl)", "type": "chlorination of a saturated carbon", "reaction_enthalpy_kj_per_mol": -103.3}
{"reaction": "CSc1cc(O)on1 + chlorine (ClCl) → CSc1noc(O)c1Cl + hydrogen chloride (Cl)", "type": "chlorination of the aromatic ring", "reaction_enthalpy_kj_per_mol": -100.1}
{"reaction": "CSc1cc(O)on1 + nitric acid (O[N+](=O)[O-]) → CSc1noc(O)c1[N+](=O)[O-] + water (O)", "type": "nitration of the aromatic ring with nitric acid", "reaction_enthalpy_kj_per_mol": -128.3}
{"reaction": "CSc1cc(O)on1 + hydrogen peroxide (OO) → CS(=O)c1cc(O)on1 + water (O)", "type": "oxidation of the sulfur atom with hydrogen peroxide", "reaction_enthalpy_kj_per_mol": -190.4}